A distorted molecule, calculated forces (eV/Å, ±0.009) and positions (Å). Atoms in the order of the SMILES, hydrogens last

## COC(=O)C#CCNC(C)=O

Energy above the relaxed shape: 0.226 eV

Forces:
C1 -0.898 1.372 -0.190
O2 0.219 -0.162 1.960
C3 -0.004 2.278 -0.680
O4 -0.296 -2.553 0.119
C5 0.046 -0.376 0.034
C6 -0.160 0.073 -0.471
C7 -0.101 -0.239 -0.488
N8 -0.296 -0.465 2.132
C9 0.942 1.963 -1.633
C10 -1.415 -0.179 -0.466
O11 -0.324 -0.994 0.414
H12 0.092 -0.456 -0.529
H13 0.305 -0.295 -0.130
H14 0.528 0.024 -0.248
H15 0.104 -0.103 0.150
H16 0.092 -0.010 -0.186
H17 0.079 0.430 -0.107
H18 0.372 0.051 0.249
H19 0.562 0.029 -0.156
H20 0.154 -0.387 0.228

Positions:
C1 0.275 0.017 -5.011
O2 0.103 -0.510 -3.726
C3 0.297 0.366 -2.715
O4 0.527 1.576 -2.874
C5 0.134 -0.209 -1.402
C6 0.007 -0.664 -0.288
C7 -0.158 -1.149 1.076
N8 -0.151 -0.038 1.975
C9 -0.259 -0.307 3.350
C10 -0.143 0.926 4.245
O11 -0.358 -1.430 3.754
H12 0.048 -0.783 -5.676
H13 -0.445 0.841 -5.151
H14 1.261 0.423 -5.119
H15 0.648 -1.845 1.292
H16 -1.093 -1.704 1.194
H17 0.042 0.875 1.636
H18 0.663 0.771 4.937
H19 -1.092 0.979 4.814
H20 -0.042 1.862 3.678